**Conformers, computed (gas phase, atoms numbered as in the SMILES, hydrogens last, ±0.4 kJ/mol)**

**CN(CS(C)(=O)=O)N=O**

conformer	shape	relative energy (kJ/mol)
1	C1-N2-C3-S4 -85°; N2-C3-S4-C5 -66°; C1-N2-N8-O9 179°	0.00
2	C1-N2-C3-S4 -74°; N2-C3-S4-C5 -65°; C1-N2-N8-O9 -2°	3.05
3	C1-N2-C3-S4 -66°; N2-C3-S4-C5 -170°; C1-N2-N8-O9 -3°	16.57
4	C1-N2-C3-S4 -72°; N2-C3-S4-C5 80°; C1-N2-N8-O9 -3°	20.11

**CN(C[S@](C)=O)N=O**

conformer	shape	relative energy (kJ/mol)
1	C1-N2-C3-S4 82°; N2-C3-S4-C5 56°; C1-N2-N7-O8 179°	0.00
2	C1-N2-C3-S4 -86°; N2-C3-S4-C5 -179°; C1-N2-N7-O8 176°	6.81
3	C1-N2-C3-S4 -72°; N2-C3-S4-C5 179°; C1-N2-N7-O8 -1°	8.50
4	C1-N2-C3-S4 -82°; N2-C3-S4-C5 -78°; C1-N2-N7-O8 -179°	9.67
5	C1-N2-C3-S4 -73°; N2-C3-S4-C5 -72°; C1-N2-N7-O8 -1°	9.88

**CN(C[N+](=O)[O-])N=O**

conformer	shape	relative energy (kJ/mol)
1	C1-N2-C3-N4 70°; N2-C3-N4-O5 7°; C1-N2-N7-O8 6°	0.00
2	C1-N2-C3-N4 -83°; N2-C3-N4-O5 -176°; C1-N2-N7-O8 170°	3.62

**CN(C[Si](C)(C)C)N=O**

conformer	shape	relative energy (kJ/mol)
1	C1-N2-C3-Si4 -97°; N2-C3-Si4-C5 176°; C1-N2-N8-O9 -178°	0.00
2	C1-N2-C3-Si4 -72°; N2-C3-Si4-C5 -171°; C1-N2-N8-O9 0°	6.50